Conformers of NC(=O)c1nc(O)cc(C(=O)O)n1 (calculated, isolated molecules, atoms numbered as in the SMILES, hydrogens last, machine-learned potential, ±0.004 eV):

{"conformer": "1", "shape": "H14-N1-C2-O3 1°; N1-C2-C4-N5 1°; N5-C6-O7-H16 0°; C8-C9-C10-O11 0°; C9-C10-O12-H18 0°; hydrogen bond O12-H···N13 1.99 Å", "delta_e_ev": 0.000}
{"conformer": "2", "shape": "H14-N1-C2-O3 0°; N1-C2-C4-N5 179°; N5-C6-O7-H16 0°; C8-C9-C10-O11 0°; C9-C10-O12-H18 0°; hydrogen bond O12-H···N13 2.03 Å", "delta_e_ev": 0.052}
{"conformer": "3", "shape": "H14-N1-C2-O3 -2°; N1-C2-C4-N5 179°; N5-C6-O7-H16 0°; C8-C9-C10-O11 1°; C9-C10-O12-H18 -180°", "delta_e_ev": 0.082}
{"conformer": "4", "shape": "H14-N1-C2-O3 -179°; N1-C2-C4-N5 180°; N5-C6-O7-H16 0°; C8-C9-C10-O11 180°; C9-C10-O12-H18 -180°", "delta_e_ev": 0.110}
{"conformer": "5", "shape": "H14-N1-C2-O3 180°; N1-C2-C4-N5 0°; N5-C6-O7-H16 -180°; C8-C9-C10-O11 0°; C9-C10-O12-H18 0°; hydrogen bond O12-H···N13 1.99 Å", "delta_e_ev": 0.125}